Heats of reaction (calculated, isolated molecules, 298.15 K, ±0.5 to 1.1 kcal/mol):

reaction,type,reaction enthalpy (kcal/mol),Gibbs energy of reaction (kcal/mol)
COC(=O)c1c[nH]c2cc(C(=O)O)ccc12 + nitric acid (O[N+](=O)[O-]) = COC(=O)c1c[nH]c2cc(C(=O)O)cc([N+](=O)[O-])c12 + water (O),nitration of the aromatic ring with nitric acid,-23.8,-22.3
COC(=O)c1c[nH]c2cc(C(=O)O)ccc12 + chlorine (ClCl) = O=C(O)c1ccc2c(C(=O)OCCl)c[nH]c2c1 + hydrogen chloride (Cl),chlorination of a saturated carbon,-28.6,-27.6
C=CC(C)CC(C=C)c1ccc(C#N)cc1 + water (O) = C=CC(CC(C)C(C)O)c1ccc(C#N)cc1,addition of water to the C=C bond,-10.6,1.1
C=CC(C)CC(C=C)c1ccc(C#N)cc1 + hydrogen ([H][H]) = C=CC(C)CC(CC)c1ccc(C#N)cc1,hydrogenation of the C=C bond,-30.0,-21.4
O=Cc1ccc(O)s1 + hydrogen ([H][H]) = OCc1ccc(O)s1,hydrogenation of the C=O bond,-12.1,-3.9
O=Cc1ccc(O)s1 + hydrogen peroxide (OO) = O=C(O)c1ccc(O)s1 + water (O),oxidation of the C(=O)-H group with hydrogen peroxide,-85.9,-84.5
CC(=O)NC1CCCC([N+](=O)[O-])O1 + methane (C) = ethane (CC) + O=CNC1CCCC([N+](=O)[O-])O1,exchange of groups with methane,10.6,9.9
CC(=O)NC1CCCC([N+](=O)[O-])O1 + chlorine (ClCl) = CC(=O)NC1CC(Cl)CC([N+](=O)[O-])O1 + hydrogen chloride (Cl),chlorination of a saturated carbon,-28.5,-28.8
CCc1cccc2ccc([N+](=O)[O-])cc12 + chlorine (ClCl) = CCc1cccc2ccc([N+](=O)[O-])c(Cl)c12 + hydrogen chloride (Cl),chlorination of the aromatic ring,-14.8,-14.2
CCc1cccc2ccc([N+](=O)[O-])cc12 + 3 hydrogen ([H][H]) = CCc1cccc2ccc(N)cc12 + 2 water (O),reduction of the nitro group with hydrogen,-108.8,-105.6
CC(=O)c1nc(CO)cs1 + hydrogen cyanide (C#N) = CC(O)(C#N)c1nc(CO)cs1,addition of hydrogen cyanide to the carbonyl group,-7.2,4.6
CC(=O)c1nc(CO)cs1 + chlorine (ClCl) = CC(=O)c1nc(C(O)Cl)cs1 + hydrogen chloride (Cl),chlorination of a saturated carbon,-32.7,-31.7
Nc1ncno1 + nitric acid (O[N+](=O)[O-]) = Nc1nc([N+](=O)[O-])no1 + water (O),nitration of the aromatic ring with nitric acid,-18.7,-17.6
Nc1ncno1 + chlorine (ClCl) = Nc1nc(Cl)no1 + hydrogen chloride (Cl),chlorination of the aromatic ring,-26.1,-25.6
Cc1ccnn1C(CO)Nc1cc[nH]c1 = C=C(Nc1cc[nH]c1)n1nccc1C + water (O),loss of water,10.1,-1.7
Cc1ccnn1C(CO)Nc1cc[nH]c1 + nitric acid (O[N+](=O)[O-]) = Cc1ccnn1C(CO)Nc1cc[nH]c1[N+](=O)[O-] + water (O),nitration of the aromatic ring with nitric acid,-33.8,-31.8
CC(=O)Nc1ccncc1Cl + water (O) = acetic acid (CC(=O)O) + Nc1ccncc1Cl,hydrolysis of the C(=O)-N bond,-0.1,-1.3
CC(=O)Nc1ccncc1Cl + nitric acid (O[N+](=O)[O-]) = CC(=O)Nc1cc([N+](=O)[O-])ncc1Cl + water (O),nitration of the aromatic ring with nitric acid,-27.2,-25.8
C[N+](C)([O-])CCCCl + chlorine (ClCl) = C[N+](C)([O-])C(Cl)CCCl + hydrogen chloride (Cl),chlorination of a saturated carbon,-29.4,-28.5
C[N+](C)([O-])CCCCl + chlorine (ClCl) = C[N+](C)([O-])CCC(Cl)Cl + hydrogen chloride (Cl),chlorination of a saturated carbon,-28.1,-27.2
COCC(=O)Nc1cccc(-c2ccccc2)c1 + nitric acid (O[N+](=O)[O-]) = COCC(=O)Nc1cc(-c2ccccc2)ccc1[N+](=O)[O-] + water (O),nitration of the aromatic ring with nitric acid,-29.9,-28.1
COCC(=O)Nc1cccc(-c2ccccc2)c1 + chlorine (ClCl) = COCC(=O)Nc1ccc(Cl)c(-c2ccccc2)c1 + hydrogen chloride (Cl),chlorination of the aromatic ring,-27.4,-26.9
C=C(C)C=CC[SiH3] + hydrogen chloride (Cl) = CC(C=CC[SiH3])CCl,addition of hydrogen chloride to the C=C bond,-9.1,1.2
C=C(C)C=CC[SiH3] + chlorine (ClCl) = C=C(C)C=CC([SiH3])Cl + hydrogen chloride (Cl),chlorination of a saturated carbon,-27.1,-26.6